Calculated reaction enthalpies from bond strengths (isolated molecules, 298.15 K, bond dissociation enthalpies in kcal/mol, ±0.7 kcal/mol)

CC(C)(C)NC(OC(=O)C1OCCS1)n1nnnc1Cl + ClCl -> Cl + CC(C)(C)NC(OC(=O)C1(Cl)OCCS1)n1nnnc1Cl: ΔH -27.2 kcal/mol
  broken: H-C in CC(C)(C)NC(OC(=O)C1OCCS1)n1nnnc1Cl 82.0, Cl-Cl in ClCl 57.8
  formed: H-Cl in Cl 103.0, C-Cl in CC(C)(C)NC(OC(=O)C1(Cl)OCCS1)n1nnnc1Cl 64.0